**Isomers of C14H31N2O3PS, computed (gas phase, 298.15 K, ±1.3 kJ/mol)**

isomer: relative enthalpy (kJ/mol)
- CN(C)[C@@]1(N)CCC[C@H](P(C)C)C[C@@H]1C[C@@H](O)S(C)(=O)=O: 8.9
- CN(C)[C@@]1(N)CCC[C@@H](P(C)C)C[C@@H]1C[C@@H](O)S(C)(=O)=O: 4.9
- CN(C)[C@@]1(N)CCC[C@@H](P(C)C)C[C@@H]1C[C@H](O)S(C)(=O)=O: 4.7
- CN(C)[C@@]1(N)CCC[C@@H](P(C)C)C[C@H]1C[C@H](O)S(C)(=O)=O: 0.0